**Enthalpies of isomers of C15H18F2N2O3, computed (isolated molecules, 298.15 K, machine-learned potential, ±0.014 eV)**

isomer,ΔH relative to the lowest isomer listed (eV)
OCCO[C@H](c1cncc2cn(C(F)F)cc12)[C@@H]1CCCO1,0.000
OCCO[C@H](c1cncc2cn(C(F)F)cc12)[C@H]1CCCO1,0.072